Computed electron affinities of radicals (gas phase, 298.15 K, ±2 kJ/mol):

{"radical": "O=CCC(=O)[CH]C1CC1", "anion": "O=CCC(=O)[CH-]C1CC1", "electron_affinity_kj_per_mol": 198}
{"radical": "[CH2]C(=O)c1coc(F)n1", "anion": "[CH2-]C(=O)c1coc(F)n1", "electron_affinity_kj_per_mol": 218}
{"radical": "O=C[CH]C(=O)CC1CC1", "anion": "O=C[CH-]C(=O)CC1CC1", "electron_affinity_kj_per_mol": 285}